Calculated electron affinities of radicals (isolated molecules, 298.15 K, ±0.02 eV)

| radical | anion | electron affinity (eV) |
| --- | --- | --- |
| C#CC(F)(F)c1cccc([O])c1 | C#CC(F)(F)c1cccc([O-])c1 | 2.642 |
| [C]#CC(F)(F)c1cccc(O)c1 | [C-]#CC(F)(F)c1cccc(O)c1 | 3.917 |